## Calculated reaction energies (isolated molecules, 298.15 K, ±0.5 to 1 kcal/mol)

| reaction | reaction enthalpy (kcal/mol) |
| --- | --- |
| CC#CC=COC + chlorine (ClCl) = COC=CC#CCCl + hydrogen chloride (Cl) | -24.2 |
| CC#CC=COC + hydrogen bromide (Br) = CC#CCC(Br)OC | -14.3 |
| CC#CC=COC + hydrogen chloride (Cl) = CC#CCC(Cl)OC | -12.7 |
| CC#CC=COC + 1,3-butadiene (C=CC=C) = CC#CC1CC=CCC1OC | -34.2 |
| CC#CC=COC + hydrogen bromide (Br) = CC#CC(Br)COC | -7.8 |
| CC#CC=COC + hydrogen ([H][H]) = CC#CCCOC | -23.0 |
| CC#CC=COC + bromine (BrBr) = CC#CC(Br)C(Br)OC | -22.4 |
| CC#CC=COC + water (O) = CC#CC(O)COC | -2.6 |
| C=NCc1ccc(OC)cc1 + chlorine (ClCl) = C=NC(Cl)c1ccc(OC)cc1 + hydrogen chloride (Cl) | -30.1 |
| C=NCc1ccc(OC)cc1 + chlorine (ClCl) = C=NCc1ccc(OC)cc1Cl + hydrogen chloride (Cl) | -29.6 |
| C=NCc1ccc(OC)cc1 + nitric acid (O[N+](=O)[O-]) = C=NCc1ccc(OC)c([N+](=O)[O-])c1 + water (O) | -25.3 |
| C=NCc1ccc(OC)cc1 + chlorine (ClCl) = C=NCc1ccc(OC)c(Cl)c1 + hydrogen chloride (Cl) | -27.8 |
| C=NCc1ccc(OC)cc1 + methane (C) = C=NC + COc1ccc(C)cc1 | 3.2 |
| C=NCc1ccc(OC)cc1 + nitric acid (O[N+](=O)[O-]) = C=NCc1ccc(OC)cc1[N+](=O)[O-] + water (O) | -28.7 |
| C=NCc1ccc(OC)cc1 + hydrogen ([H][H]) = CNCc1ccc(OC)cc1 | -24.1 |
| C=NCc1ccc(OC)cc1 + chlorine (ClCl) = C=NCc1ccc(OCCl)cc1 + hydrogen chloride (Cl) | -30.2 |
| Brc1ccc2cc(-c3ccccc3)oc2c1 + nitric acid (O[N+](=O)[O-]) = O=[N+]([O-])c1ccc(-c2cc3ccc(Br)cc3o2)cc1 + water (O) | -30.2 |
| Brc1ccc2cc(-c3ccccc3)oc2c1 + chlorine (ClCl) = Clc1c(-c2ccccc2)oc2cc(Br)ccc12 + hydrogen chloride (Cl) | -25.9 |
| Brc1ccc2cc(-c3ccccc3)oc2c1 + chlorine (ClCl) = Clc1cccc(-c2cc3ccc(Br)cc3o2)c1 + hydrogen chloride (Cl) | -29.1 |
| Brc1ccc2cc(-c3ccccc3)oc2c1 + hydrogen chloride (Cl) = Clc1ccc2cc(-c3ccccc3)oc2c1 + hydrogen bromide (Br) | 1.1 |
| Brc1ccc2cc(-c3ccccc3)oc2c1 + nitric acid (O[N+](=O)[O-]) = O=[N+]([O-])c1c(-c2ccccc2)oc2cc(Br)ccc12 + water (O) | -24.2 |
| CC#CC[SiH2]C(=O)OC + methane (C) = CC#CC + COC(=O)[SiH2]C | 0.8 |
| CC#CC[SiH2]C(=O)OC + hydrogen ([H][H]) = CC=CC[SiH2]C(=O)OC | -38.3 |
| CC#CC[SiH2]C(=O)OC + water (O) = CC#CC[SiH2]C(=O)O + methanol (CO) | 5.1 |
| CC#CC[SiH2]C(=O)OC + chlorine (ClCl) = CC#CC[SiH2]C(=O)OCCl + hydrogen chloride (Cl) | -27.8 |
| CC#CC[SiH2]C(=O)OC + chlorine (ClCl) = COC(=O)[SiH2]CC#CCCl + hydrogen chloride (Cl) | -24.7 |
| CC#CC[SiH2]C(=O)OC + methane (C) = propyne (C#CC) + CC[SiH2]C(=O)OC | 7.3 |